Geometry and vibrations (computed, isolated molecules, Å, at the energy minimum)

CC(C)CC(=O)/C=C\c1ccc(C#N)cc1, C14H15NO:

31
C14H15NO
H 1.968 -0.100 1.709
C 1.419 0.359 -1.948
C -0.804 -0.344 1.608
H -1.024 0.983 -4.223
H -1.818 -0.450 2.012
C 0.741 0.977 -3.000
H -0.927 0.149 0.640
C 1.337 2.090 -3.681
H -0.088 2.385 3.594
H 0.219 -0.089 3.456
H -1.640 1.572 3.383
C -0.680 1.780 2.909
H -2.050 -0.938 -3.053
H 1.283 1.375 1.003
H 1.378 -1.211 -0.498
C 0.054 0.494 2.548
N 1.816 2.989 -4.232
H -0.870 2.378 2.015
H 2.010 1.414 2.608
H -1.453 -3.484 0.713
C -0.999 -2.574 0.340
C -1.081 -0.571 -2.742
C -0.314 -1.758 1.393
C -0.427 -1.181 -1.666
C -0.511 0.506 -3.402
C -1.070 -2.305 -0.970
O 0.526 -2.276 2.099
C 1.410 0.810 1.928
H -1.638 -2.983 -1.597
H 2.395 0.717 -1.655
C 0.837 -0.716 -1.293

Frequencies (harmonic, cm-1): 28, 34, 60, 79, 87, 125, 140, 154, 209, 230, 238, 271, 275, 343, 366, 379, 411, 417, 424, 477, 532, 544, 550, 598, 645, 655, 711, 757, 765, 826, 843, 854, 858, 871, 923, 935, 979, 980, 983, 991, 996, 1039, 1104, 1120, 1132, 1174, 1197, 1205, 1208, 1224, 1242, 1262, 1314, 1325, 1341, 1371, 1403, 1406, 1420, 1423, 1440, 1449, 1494, 1500, 1512, 1520, 1544, 1600, 1656, 1672, 1746, 2280, 3011, 3026, 3028, 3051, 3069, 3098, 3104, 3112, 3121, 3153, 3176, 3186, 3194, 3210, 3212
Zero-point energy: 159.6 kcal/mol
Entropy at 298.15 K (vibrations below 60 cm^-1 counted as 60): 527.2 J/(mol K)
Rotational constants (GHz): 0.752, 0.335, 0.266

CC(C)CC(=O)/C=C/c1ccc(F)cc1, C13H15FO:

30
C13H15FO
H 0.715 -3.346 -1.600
C 0.655 0.533 1.302
O -0.003 -2.088 0.531
C -0.067 -3.397 -2.355
H -0.208 -4.443 -2.627
C 0.759 3.038 1.105
H 1.906 1.033 3.578
F 2.119 5.503 3.355
H -0.704 -0.769 -2.228
C -0.356 -1.154 -0.164
C -1.173 -1.346 -1.423
H -2.184 -2.317 -3.792
H -2.611 -3.925 -3.212
C 2.060 3.167 3.569
H -0.402 1.027 -0.475
C -0.041 0.253 0.190
H -3.410 -2.504 -2.536
C -2.459 -2.890 -2.904
H 2.564 3.243 4.520
C 1.124 4.270 1.624
H -2.138 -0.860 -1.240
H -1.683 -3.354 -0.960
C 1.032 1.853 1.800
H 0.921 5.191 1.097
C 1.767 4.311 2.851
H 0.261 3.002 0.147
C -1.369 -2.794 -1.844
H 0.963 -0.316 1.903
H 0.273 -2.865 -3.246
C 1.688 1.941 3.032

Frequencies (harmonic, cm-1): 19, 31, 56, 66, 94, 127, 156, 200, 209, 230, 254, 269, 342, 370, 376, 412, 421, 424, 485, 506, 522, 565, 646, 700, 721, 795, 823, 828, 850, 862, 869, 908, 932, 942, 959, 978, 981, 990, 1016, 1032, 1080, 1114, 1123, 1177, 1179, 1208, 1221, 1255, 1273, 1295, 1320, 1322, 1340, 1351, 1372, 1405, 1409, 1422, 1447, 1452, 1495, 1501, 1512, 1521, 1552, 1635, 1654, 1669, 1749, 3005, 3025, 3027, 3039, 3056, 3096, 3102, 3110, 3131, 3155, 3172, 3187, 3197, 3217, 3219
Zero-point energy: 155.5 kcal/mol
Entropy at 298.15 K (vibrations below 60 cm^-1 counted as 60): 515.2 J/(mol K)
Rotational constants (GHz): 2.305, 0.174, 0.166

CC(C)CC(=O)/C=C\c1ccc(F)cc1, C13H15FO:

30
C13H15FO
C 0.859 -0.882 -1.731
H -1.809 0.991 0.677
C 1.721 1.097 0.525
H 1.425 -0.186 2.143
C -0.123 0.109 -1.796
C -1.723 -1.503 -2.514
C -1.267 1.783 1.199
H -1.665 0.950 3.780
C -0.774 -2.510 -2.484
H 1.276 -2.961 -2.073
H -0.788 2.423 0.459
C 2.236 -0.574 -1.317
C 0.520 -2.187 -2.099
H 3.667 0.511 -0.245
F -2.974 -1.805 -2.895
H -0.227 -0.060 3.941
H 0.133 1.134 -1.562
C 2.612 0.304 -0.377
H -1.051 -3.516 -2.761
C 0.777 0.329 1.424
H 0.291 2.004 2.642
C -0.246 1.185 2.160
O 1.852 2.302 0.597
H -1.995 2.385 1.741
H -2.188 0.564 -2.241
C -1.422 -0.195 -2.183
C -0.943 0.350 3.228
H -1.480 -0.484 2.773
H 0.291 -0.463 0.850
H 3.017 -1.094 -1.859

Frequencies (harmonic, cm-1): 31, 34, 65, 82, 93, 142, 170, 201, 236, 244, 270, 331, 344, 377, 382, 418, 420, 427, 495, 502, 542, 593, 641, 671, 721, 756, 780, 834, 838, 852, 854, 867, 922, 935, 964, 980, 983, 983, 989, 1034, 1106, 1113, 1124, 1174, 1179, 1206, 1208, 1243, 1262, 1269, 1319, 1325, 1331, 1372, 1403, 1405, 1420, 1423, 1444, 1451, 1495, 1500, 1511, 1520, 1550, 1632, 1655, 1673, 1743, 3011, 3026, 3028, 3051, 3073, 3097, 3104, 3112, 3121, 3150, 3176, 3184, 3191, 3216, 3217
Zero-point energy: 155.6 kcal/mol
Entropy at 298.15 K (vibrations below 60 cm^-1 counted as 60): 506.1 J/(mol K)
Rotational constants (GHz): 0.824, 0.392, 0.311

CC(C)CC(=O)/C=C/c1ccc([N+](=O)[O-])cc1, C13H15NO3:

32
C13H15NO3
H 3.313 1.145 -4.489
H -2.462 1.731 3.147
H -4.183 -0.533 2.049
C -2.840 0.027 4.392
C 0.487 0.697 -0.864
C -2.671 0.667 3.020
H -3.679 0.471 4.926
C -3.946 0.523 2.199
H 3.362 -2.612 -2.466
H 1.644 -1.801 -0.880
N 4.436 -1.258 -4.477
C 3.414 -0.767 -3.544
H 1.581 1.978 -2.904
C 1.495 0.156 -1.775
H -1.703 -0.989 2.014
H -4.790 0.981 2.716
O 4.834 -0.487 -5.336
C -0.003 0.106 0.234
H -3.038 -1.043 4.296
H -0.612 -0.008 2.958
O -1.456 1.893 0.769
H -3.847 0.998 1.225
C 2.935 0.523 -3.695
C -1.485 0.047 2.296
C 2.962 -1.614 -2.540
H 0.102 1.683 -1.098
H -1.946 0.149 5.004
C 2.003 -1.145 -1.660
H 0.328 -0.873 0.559
C -1.032 0.793 1.063
O 4.825 -2.408 -4.335
C 1.971 0.974 -2.805

Frequencies (harmonic, cm-1): 15, 28, 48, 53, 55, 90, 122, 144, 158, 191, 227, 229, 262, 293, 324, 340, 370, 416, 416, 432, 479, 490, 537, 561, 637, 644, 694, 727, 759, 829, 832, 846, 854, 874, 883, 910, 932, 942, 981, 985, 989, 997, 1016, 1033, 1078, 1122, 1123, 1134, 1178, 1200, 1208, 1224, 1256, 1295, 1319, 1335, 1342, 1354, 1371, 1384, 1406, 1410, 1423, 1443, 1451, 1495, 1501, 1512, 1521, 1535, 1584, 1645, 1650, 1672, 1754, 3004, 3025, 3028, 3039, 3057, 3096, 3103, 3112, 3130, 3159, 3175, 3192, 3204, 3236, 3237
Zero-point energy: 162.1 kcal/mol
Entropy at 298.15 K (vibrations below 60 cm^-1 counted as 60): 553.8 J/(mol K)
Rotational constants (GHz): 1.886, 0.129, 0.123

CC(C)CC(=O)/C=C\c1ccc([N+](=O)[O-])cc1, C13H15NO3:

32
C13H15NO3
H -0.501 0.682 2.510
C -2.105 1.579 -1.152
C 0.101 1.952 0.114
H 0.368 2.786 -0.546
C -0.416 -2.281 0.250
H -2.775 2.348 -1.516
O 1.591 -4.781 -1.265
H 2.392 3.331 0.713
H 0.474 1.055 -0.389
C 0.244 -2.986 -0.743
H 2.715 2.578 2.276
H 0.702 -3.206 -2.819
H 0.268 2.973 1.971
H -2.540 0.353 -2.776
C -0.567 -1.505 -2.423
O -2.063 2.278 1.089
C -1.997 0.436 -1.842
N 1.024 -4.172 -0.370
C -1.155 -1.163 -0.111
C 0.556 0.891 2.349
C -1.225 -0.751 -1.445
H -1.700 -0.618 0.648
C 2.235 2.431 1.309
H 1.017 0.019 1.881
H -0.354 -2.612 1.274
C 0.752 2.127 1.479
H -0.632 -1.204 -3.460
O 1.058 -4.478 0.813
C -1.410 1.928 0.127
C 0.180 -2.621 -2.080
H 2.742 1.603 0.809
H 1.022 1.030 3.324

Frequencies (harmonic, cm-1): 24, 31, 42, 65, 77, 88, 132, 150, 177, 226, 237, 270, 276, 296, 340, 344, 378, 418, 421, 451, 468, 524, 540, 588, 606, 638, 687, 719, 749, 777, 809, 841, 854, 856, 871, 884, 924, 935, 980, 982, 986, 993, 1001, 1034, 1105, 1118, 1126, 1133, 1174, 1200, 1205, 1208, 1243, 1262, 1324, 1329, 1343, 1371, 1385, 1403, 1406, 1419, 1423, 1441, 1449, 1494, 1500, 1512, 1520, 1533, 1583, 1644, 1648, 1674, 1746, 3010, 3026, 3027, 3051, 3069, 3098, 3104, 3112, 3121, 3154, 3177, 3190, 3197, 3234, 3236
Zero-point energy: 162.1 kcal/mol
Entropy at 298.15 K (vibrations below 60 cm^-1 counted as 60): 544.3 J/(mol K)
Rotational constants (GHz): 0.703, 0.276, 0.228

CC(C)CC(=O)/C=C/c1ccccc1, C13H16O:

30
C13H16O
H 5.336 0.283 -0.531
H -5.637 0.125 -0.164
H 4.421 -1.590 -1.957
O 0.969 0.150 -2.730
H 4.254 1.499 0.152
H -5.939 0.101 2.293
H 4.257 -0.145 0.795
C -4.945 0.132 1.870
H -3.387 0.189 -1.136
C 3.435 -1.420 -1.524
C 4.340 0.446 -0.120
C -0.643 0.153 -1.051
C 0.753 0.183 -1.532
C -3.502 0.177 -0.062
H 3.340 -2.069 -0.650
C -2.557 0.194 2.149
H 2.689 -1.717 -2.258
C -2.371 0.199 0.764
H -1.375 0.075 -1.844
H 3.359 0.657 -2.016
H 1.831 1.284 -0.086
C -4.774 0.143 0.487
C -3.832 0.160 2.701
H -3.955 0.154 3.774
C -1.004 0.222 0.241
H 1.705 -0.419 0.292
C 3.266 0.039 -1.121
H -1.690 0.214 2.797
H -0.229 0.298 0.994
C 1.884 0.283 -0.527

Frequencies (harmonic, cm-1): 20, 33, 67, 77, 107, 130, 164, 201, 229, 260, 268, 335, 349, 372, 407, 426, 472, 491, 571, 596, 627, 665, 700, 759, 837, 844, 856, 860, 870, 920, 934, 935, 979, 989, 992, 1002, 1011, 1017, 1050, 1101, 1124, 1144, 1174, 1201, 1206, 1214, 1235, 1261, 1284, 1320, 1336, 1346, 1366, 1372, 1406, 1408, 1422, 1460, 1484, 1495, 1501, 1511, 1521, 1533, 1626, 1649, 1679, 1722, 3018, 3024, 3026, 3053, 3066, 3095, 3102, 3110, 3129, 3160, 3175, 3179, 3186, 3195, 3203, 3211
Zero-point energy: 160.8 kcal/mol
Entropy at 298.15 K (vibrations below 60 cm^-1 counted as 60): 496.9 J/(mol K)
Rotational constants (GHz): 1.845, 0.247, 0.226